# Tautomers (calculated, gas phase, 298.15 K, from a machine-learned potential, ±0.3 kcal/mol)

tautomer A: tautomer B, ΔH (A to B) (kcal/mol), ΔG (A to B) (kcal/mol), B at equilibrium (%)
C#CCC(O)=S: C#CCC(=O)S, -5.3, -5.6, >99